Reaction thermochemistry (computed, gas phase, 298.15 K, ±0.5 to 1 kcal/mol)

reaction                                                                             type                                 heat of reaction (kcal/mol)
C=CC(CC(=O)O)CC(C=C)Cc1ccccc1 + BrBr (bromine) → C=CC(CC(=O)O)CC(Cc1ccccc1)C(Br)CBr  addition of bromine to the C=C bond  -26.2
C#CCC(=O)OCBr + C (methane) → C#CC (propyne) + CC(=O)OCBr                            exchange of groups with methane      -0.1
CC(=O)Nc1cccc(C(=O)CS)c1 + CN (methylamine) → CN=C(CS)c1cccc(NC(C)=O)c1 + O (water)  imine formation with methylamine     -0.4
CSC1CN1 + ClCl (chlorine) → CSC1(Cl)CN1 + Cl (hydrogen chloride)                     chlorination of a saturated carbon   -28.6